# Enthalpies of homolysis, computed (gas phase, 298.15 K, some bonds left out, ±2 kJ/mol)

## O=CCCC(=O)C(=O)O

bond: radicals formed | enthalpy of homolysis (kJ/mol)
C-C: formyl radical, [CH]=O + [CH2]CC(=O)C(=O)O | 353
C-C: [CH2]C=O + [CH2]C(=O)C(=O)O | 321
C-C: [CH2]CC=O + O=[C]C(=O)O | 372
C-C: O=[C]CCC=O + O=[C]O | 343
C-O: O=[C]C(=O)CCC=O + hydroxyl radical, [OH] | 453
C-H: O=[C]CCC(=O)C(=O)O + hydrogen atom, [H] | 379
C-H: O=C[CH]CC(=O)C(=O)O + hydrogen atom, [H] | 385
C-H: O=CC[CH]C(=O)C(=O)O + hydrogen atom, [H] | 386

## CCC(CF)=NC

C-C: methyl radical, [CH3] + [CH2]C(CF)=NC | 327
C-C: ethyl radical, [CH2]C + CN=[C]CF | 363
C-C: CC[C]=NC + [CH2]F | 360
C-F: [CH2]C(CC)=NC + fluorine atom, [F] | 420
C-N: CCC(=[N])CF + methyl radical, [CH3] | 304
C-H: [CH2]CC(CF)=NC + hydrogen atom, [H] | 424
C-H: C[CH]C(CF)=NC + hydrogen atom, [H] | 366
C-H: CCC([CH]F)=NC + hydrogen atom, [H] | 367
C-H: [CH2]N=C(CC)CF + hydrogen atom, [H] | 364

## CC(=O)NCC#CCC1CC1

C-C: methyl radical, [CH3] + O=[C]NCC#CCC1CC1 | 370
C-N: acetyl radical, C[C]=O + [NH]CC#CCC1CC1 | 403
C-N: CC([NH])=O + [CH2]C#CCC1CC1 | 344
C-C: [CH2]NC(C)=O + [C]#CCC1CC1 | 486
C-C: [C]#CCNC(C)=O + [CH2]C1CC1 | 512
C-C: [CH2]C#CCNC(C)=O + [CH]1CC1 | 366
C-H: [CH2]C(=O)NCC#CCC1CC1 + hydrogen atom, [H] | 413
N-H: CC(=O)[N]CC#CCC1CC1 + hydrogen atom, [H] | 453
C-H: CC(=O)N[CH]C#CCC1CC1 + hydrogen atom, [H] | 345
C-H: CC(=O)NCC#C[CH]C1CC1 + hydrogen atom, [H] | 361
C-H: CC(=O)NCC#CC[C]1CC1 + hydrogen atom, [H] | 448
C-H: CC(=O)NCC#CCC1[CH]C1 + hydrogen atom, [H] | 456

## NC(Cc1ccccc1)NC(=O)c1ccccc1

C-N: amino radical, [NH2] + O=C(N[CH]Cc1ccccc1)c1ccccc1 | 350
C-C: N[CH]NC(=O)c1ccccc1 + benzyl radical, [CH2]c1ccccc1 | 308
C-C: [CH2]C(N)NC(=O)c1ccccc1 + phenyl radical, [c]1ccccc1 | 439
C-N: N[CH]Cc1ccccc1 + [NH]C(=O)c1ccccc1 | 387
C-N: [NH]C(N)Cc1ccccc1 + O=[C]c1ccccc1 | 409
C-C: NC(Cc1ccccc1)N[C]=O + phenyl radical, [c]1ccccc1 | 424
N-H: [NH]C(Cc1ccccc1)NC(=O)c1ccccc1 + hydrogen atom, [H] | 423
C-H: N[C](Cc1ccccc1)NC(=O)c1ccccc1 + hydrogen atom, [H] | 379
C-H: NC([CH]c1ccccc1)NC(=O)c1ccccc1 + hydrogen atom, [H] | 376
C-H: NC(Cc1[c]cccc1)NC(=O)c1ccccc1 + hydrogen atom, [H] | 470
C-H: NC(Cc1c[c]ccc1)NC(=O)c1ccccc1 + hydrogen atom, [H] | 471
C-H: NC(Cc1cc[c]cc1)NC(=O)c1ccccc1 + hydrogen atom, [H] | 473
N-H: NC(Cc1ccccc1)[N]C(=O)c1ccccc1 + hydrogen atom, [H] | 442
C-H: NC(Cc1ccccc1)NC(=O)c1[c]cccc1 + hydrogen atom, [H] | 464
C-H: NC(Cc1ccccc1)NC(=O)c1c[c]ccc1 + hydrogen atom, [H] | 471
C-H: NC(Cc1ccccc1)NC(=O)c1cc[c]cc1 + hydrogen atom, [H] | 472

## CCc1cccc(S(=O)(=O)NCC(=O)O)c1

C-C: methyl radical, [CH3] + [CH2]c1cccc(S(=O)(=O)NCC(=O)O)c1 | 328
C-C: ethyl radical, [CH2]C + O=C(O)CNS(=O)(=O)c1c[c]ccc1 | 433
C-S: CCc1c[c]ccc1 + O=C(O)CN[S](=O)=O | 362
N-S: CCc1cccc([S](=O)=O)c1 + [NH]CC(=O)O | 311
C-N: CCc1cccc(S([NH])(=O)=O)c1 + [CH2]C(=O)O | 358
C-C: [CH2]NS(=O)(=O)c1cccc(CC)c1 + O=[C]O | 368
C-O: CCc1cccc(S(=O)(=O)NC[C]=O)c1 + hydroxyl radical, [OH] | 461
C-H: [CH2]Cc1cccc(S(=O)(=O)NCC(=O)O)c1 + hydrogen atom, [H] | 425
C-H: C[CH]c1cccc(S(=O)(=O)NCC(=O)O)c1 + hydrogen atom, [H] | 367
C-H: CCc1[c]ccc(S(=O)(=O)NCC(=O)O)c1 + hydrogen atom, [H] | 472
C-H: CCc1c[c]cc(S(=O)(=O)NCC(=O)O)c1 + hydrogen atom, [H] | 473
C-H: CCc1cc[c]c(S(=O)(=O)NCC(=O)O)c1 + hydrogen atom, [H] | 480
N-H: CCc1cccc(S(=O)(=O)[N]CC(=O)O)c1 + hydrogen atom, [H] | 448
C-H: CCc1cccc(S(=O)(=O)N[CH]C(=O)O)c1 + hydrogen atom, [H] | 359
O-H: CCc1cccc(S(=O)(=O)NCC([O])=O)c1 + hydrogen atom, [H] | 466
C-H: CCc1[c]c(S(=O)(=O)NCC(=O)O)ccc1 + hydrogen atom, [H] | 478

## CS(=O)CN(C=O)CCC(=O)O

C-S: methyl radical, [CH3] + O=CN(CCC(=O)O)C[S]=O | 229
C-S: C[S]=O + [CH2]N(C=O)CCC(=O)O | 196
C-N: [CH2]S(C)=O + O=C[N]CCC(=O)O | 393
C-N: CS(=O)C[N]CCC(=O)O + formyl radical, [CH]=O | 379
C-N: CS(=O)C[N]C=O + [CH2]CC(=O)O | 391
C-C: [CH2]N(C=O)CS(C)=O + [CH2]C(=O)O | 335
C-C: [CH2]CN(C=O)CS(C)=O + O=[C]O | 391
C-O: CS(=O)CN(C=O)CC[C]=O + hydroxyl radical, [OH] | 461
C-H: [CH2]S(=O)CN(C=O)CCC(=O)O + hydrogen atom, [H] | 416
C-H: CS(=O)[CH]N(C=O)CCC(=O)O + hydrogen atom, [H] | 393
C-H: CS(=O)CN([C]=O)CCC(=O)O + hydrogen atom, [H] | 395
C-H: CS(=O)CN([CH]CC(=O)O)C=O + hydrogen atom, [H] | 389
C-H: CS(=O)CN(C=O)C[CH]C(=O)O + hydrogen atom, [H] | 394
O-H: CS(=O)CN(C=O)CCC([O])=O + hydrogen atom, [H] | 459

## COc1nnc(NN)s1

C-O: methyl radical, [CH3] + NNc1nnc([O])s1 | 226
C-O: methoxy radical, C[O] + NNc1nn[c]s1 | 437
C-N: COc1nn[c]s1 + [NH]N | 363
N-N: COc1nnc([NH])s1 + amino radical, [NH2] | 215
C-H: [CH2]Oc1nnc(NN)s1 + hydrogen atom, [H] | 418
N-H: COc1nnc([N]N)s1 + hydrogen atom, [H] | 306
N-H: COc1nnc(N[NH])s1 + hydrogen atom, [H] | 342